# Calculated acidities (isolated molecules, 298.15 K, ±0.4 kcal/mol)

## CC(=O)OC(C)F

ion formed	atom	deprotonation enthalpy (kcal/mol)
[CH2-]C(=O)OC(C)F	C	364.2

## OB(O)CN=C=S

ion formed	atom	deprotonation enthalpy (kcal/mol)
[O-]B(O)CN=C=S	O	343.2

## C=CCC(=O)OCSC

ion formed	atom	deprotonation enthalpy (kcal/mol)
C=C[CH-]C(=O)OCSC	C	349.1